# Conformers, computed (gas phase, atoms numbered as in the SMILES, hydrogens last, ±0.004 eV)

## CO/C(CCF)=N/Cc1ccc(N)cc1

{"conformer": "1", "shape": "C1-O2-C3-C4 -178°; O2-C3-C4-C5 76°; C3-C4-C5-F6 -177°; C3-N7-C8-C9 72°; N7-C8-C9-C10 47°", "energy_above_the_lowest_ev": 0.000}
{"conformer": "2", "shape": "C1-O2-C3-C4 178°; O2-C3-C4-C5 -74°; C3-C4-C5-F6 -65°; C3-N7-C8-C9 82°; N7-C8-C9-C10 -144°", "energy_above_the_lowest_ev": 0.027}
{"conformer": "3", "shape": "C1-O2-C3-C4 179°; O2-C3-C4-C5 23°; C3-C4-C5-F6 176°; C3-N7-C8-C9 -76°; N7-C8-C9-C10 -48°", "energy_above_the_lowest_ev": 0.059}
{"conformer": "4", "shape": "C1-O2-C3-C4 180°; O2-C3-C4-C5 46°; C3-C4-C5-F6 61°; C3-N7-C8-C9 77°; N7-C8-C9-C10 -155°", "energy_above_the_lowest_ev": 0.076}

## CO/C(CCF)=N\Cc1ccc(N)cc1

{"conformer": "1", "shape": "C1-O2-C3-C4 6°; O2-C3-C4-C5 -180°; C3-C4-C5-F6 180°; C3-N7-C8-C9 82°; N7-C8-C9-C10 67°", "energy_above_the_lowest_ev": 0.000}
{"conformer": "2", "shape": "C1-O2-C3-C4 -8°; O2-C3-C4-C5 -179°; C3-C4-C5-F6 180°; C3-N7-C8-C9 89°; N7-C8-C9-C10 71°", "energy_above_the_lowest_ev": 0.002}
{"conformer": "3", "shape": "C1-O2-C3-C4 2°; O2-C3-C4-C5 -179°; C3-C4-C5-F6 179°; C3-N7-C8-C9 176°; N7-C8-C9-C10 -158°", "energy_above_the_lowest_ev": 0.008}
{"conformer": "4", "shape": "C1-O2-C3-C4 7°; O2-C3-C4-C5 93°; C3-C4-C5-F6 -66°; C3-N7-C8-C9 81°; N7-C8-C9-C10 -108°", "energy_above_the_lowest_ev": 0.057}

## CO/C(CCF)=N\Cc1ccc(OC)cc1

{"conformer": "1", "shape": "C1-O2-C3-C4 -6°; O2-C3-C4-C5 -180°; C3-C4-C5-F6 180°; C3-N7-C8-C9 -173°; N7-C8-C9-C10 171°", "energy_above_the_lowest_ev": 0.000}
{"conformer": "2", "shape": "C1-O2-C3-C4 4°; O2-C3-C4-C5 -179°; C3-C4-C5-F6 -180°; C3-N7-C8-C9 175°; N7-C8-C9-C10 39°", "energy_above_the_lowest_ev": 0.007}
{"conformer": "3", "shape": "C1-O2-C3-C4 -14°; O2-C3-C4-C5 -179°; C3-C4-C5-F6 -179°; C3-N7-C8-C9 -135°; N7-C8-C9-C10 130°", "energy_above_the_lowest_ev": 0.022}
{"conformer": "4", "shape": "C1-O2-C3-C4 0°; O2-C3-C4-C5 99°; C3-C4-C5-F6 -66°; C3-N7-C8-C9 82°; N7-C8-C9-C10 68°", "energy_above_the_lowest_ev": 0.058}
{"conformer": "5", "shape": "C1-O2-C3-C4 -6°; O2-C3-C4-C5 -95°; C3-C4-C5-F6 66°; C3-N7-C8-C9 -172°; N7-C8-C9-C10 -34°", "energy_above_the_lowest_ev": 0.060}

## CO/C(CCF)=N\Cc1ccccc1

{"conformer": "1", "shape": "C1-O2-C3-C4 -1°; O2-C3-C4-C5 -180°; C3-C4-C5-F6 -179°; C3-N7-C8-C9 -177°; N7-C8-C9-C10 154°", "energy_above_the_lowest_ev": 0.000}
{"conformer": "2", "shape": "C1-O2-C3-C4 0°; O2-C3-C4-C5 -179°; C3-C4-C5-F6 -179°; C3-N7-C8-C9 83°; N7-C8-C9-C10 -116°", "energy_above_the_lowest_ev": 0.004}
{"conformer": "3", "shape": "C1-O2-C3-C4 -6°; O2-C3-C4-C5 -180°; C3-C4-C5-F6 180°; C3-N7-C8-C9 88°; N7-C8-C9-C10 -102°", "energy_above_the_lowest_ev": 0.005}
{"conformer": "4", "shape": "C1-O2-C3-C4 1°; O2-C3-C4-C5 98°; C3-C4-C5-F6 -66°; C3-N7-C8-C9 84°; N7-C8-C9-C10 64°", "energy_above_the_lowest_ev": 0.057}
{"conformer": "5", "shape": "C1-O2-C3-C4 7°; O2-C3-C4-C5 93°; C3-C4-C5-F6 -69°; C3-N7-C8-C9 -83°; N7-C8-C9-C10 -63°", "energy_above_the_lowest_ev": 0.058}

## CO/C(CCN)=N/CC1CCC1

{"conformer": "1", "shape": "C1-O2-C3-C4 -178°; O2-C3-C4-C5 79°; C3-C4-C5-N6 64°; C4-C5-N6-H20 -65°; C3-N7-C8-C9 -113°", "energy_above_the_lowest_ev": 0.000}
{"conformer": "2", "shape": "C1-O2-C3-C4 178°; O2-C3-C4-C5 11°; C3-C4-C5-N6 65°; C4-C5-N6-H20 -73°; C3-N7-C8-C9 -177°", "energy_above_the_lowest_ev": 0.013}
{"conformer": "3", "shape": "C1-O2-C3-C4 -177°; O2-C3-C4-C5 92°; C3-C4-C5-N6 -180°; C4-C5-N6-H20 -176°; C3-N7-C8-C9 -116°", "energy_above_the_lowest_ev": 0.024}
{"conformer": "4", "shape": "C1-O2-C3-C4 178°; O2-C3-C4-C5 -96°; C3-C4-C5-N6 60°; C4-C5-N6-H20 55°; C3-N7-C8-C9 108°", "energy_above_the_lowest_ev": 0.024}
{"conformer": "5", "shape": "C1-O2-C3-C4 -177°; O2-C3-C4-C5 87°; C3-C4-C5-N6 -179°; C4-C5-N6-H20 174°; C3-N7-C8-C9 -96°", "energy_above_the_lowest_ev": 0.049}

## CO/C(CCN)=N\CC1CCC1

{"conformer": "1", "shape": "C1-O2-C3-C4 -5°; O2-C3-C4-C5 179°; C3-C4-C5-N6 -68°; C4-C5-N6-H20 -171°; C3-N7-C8-C9 179°", "energy_above_the_lowest_ev": 0.000}
{"conformer": "2", "shape": "C1-O2-C3-C4 -8°; O2-C3-C4-C5 -180°; C3-C4-C5-N6 -68°; C4-C5-N6-H20 73°; C3-N7-C8-C9 85°", "energy_above_the_lowest_ev": 0.015}
{"conformer": "3", "shape": "C1-O2-C3-C4 23°; O2-C3-C4-C5 79°; C3-C4-C5-N6 65°; C4-C5-N6-H20 64°; C3-N7-C8-C9 -101°", "energy_above_the_lowest_ev": 0.077}
{"conformer": "4", "shape": "C1-O2-C3-C4 6°; O2-C3-C4-C5 179°; C3-C4-C5-N6 179°; C4-C5-N6-H20 -173°; C3-N7-C8-C9 179°", "energy_above_the_lowest_ev": 0.087}
{"conformer": "5", "shape": "C1-O2-C3-C4 -1°; O2-C3-C4-C5 180°; C3-C4-C5-N6 177°; C4-C5-N6-H20 -173°; C3-N7-C8-C9 -179°", "energy_above_the_lowest_ev": 0.103}